Reaction enthalpies from bond strengths (calculated, isolated molecules, 298.15 K, bond dissociation enthalpies in kcal/mol, machine-learned potential, ±0.7 kcal/mol)

O=C(Cc1ccc(C(F)(F)F)cc1)N=CB(O)O + ammonia, N -> NCc1ccc(C(F)(F)F)cc1 + O=CN=CB(O)O
Broken: C-C in O=C(Cc1ccc(C(F)(F)F)cc1)N=CB(O)O 53.8, N-H in ammonia, N 107.2
Formed: C-N in NCc1ccc(C(F)(F)F)cc1 73.3, C-H in O=CN=CB(O)O 70.1
ΔH = 161.0 - 143.4 = 17.6 kcal/mol